Reaction thermochemistry (computed, gas phase, 298.15 K, from a machine-learned potential, ±0.7 kcal/mol)

reaction,type,reaction enthalpy (kcal/mol)
NC(=O)N1CCOC(S)C1 + ClCl (chlorine) ⇌ NC(=O)N1CC(S)OCC1Cl + Cl (hydrogen chloride),chlorination of a saturated carbon,-32.9
NC(=O)N1CCOC(S)C1 + ClCl (chlorine) ⇌ NC(=O)N1CC(S)OC(Cl)C1 + Cl (hydrogen chloride),chlorination of a saturated carbon,-30.6
NC(=O)N1CCOC(S)C1 + O (water) ⇌ N (ammonia) + O=C(O)N1CCOC(S)C1,hydrolysis of the C(=O)-N bond,-1.4